Computed reaction enthalpies from bond strengths (gas phase, 298.15 K, bond dissociation enthalpies in kcal/mol, ±0.6 kcal/mol)

C#CCN(C)C(=O)CC(C)=O + chlorine, ClCl → hydrogen chloride, Cl + C#CCN(C)C(=O)C(Cl)C(C)=O: ΔH -23.9 kcal/mol
  broken: H-C in C#CCN(C)C(=O)CC(C)=O 94.3, Cl-Cl in chlorine, ClCl 57.8
  formed: H-Cl in hydrogen chloride, Cl 103.0, C-Cl in C#CCN(C)C(=O)C(Cl)C(C)=O 73.0

COCCCC(Br)C(C)(C)C + hydrogen, [H][H] → CCOC + CC(Br)C(C)(C)C: ΔH -9.5 kcal/mol
  broken: C-C in COCCCC(Br)C(C)(C)C 87.8, H-H in hydrogen, [H][H] 104.1
  formed: C-H in CCOC 102.5, C-H in CC(Br)C(C)(C)C 98.9

CCC1CCC=CC1P(C)C + hydrogen bromide, Br → bromomethane, CBr + CC1CCC=CC1P(C)C: ΔH 4.7 kcal/mol
  broken: C-C in CCC1CCC=CC1P(C)C 89.4, Br-H in hydrogen bromide, Br 87.2
  formed: C-Br in bromomethane, CBr 70.2, C-H in CC1CCC=CC1P(C)C 101.7

Cc1c(S(C)(=O)=O)cnc(N(C)Cc2nnon2)c1F + chlorine, ClCl → Cc1c(S(=O)(=O)CCl)cnc(N(C)Cc2nnon2)c1F + hydrogen chloride, Cl: ΔH -22.8 kcal/mol
  broken: C-H in Cc1c(S(C)(=O)=O)cnc(N(C)Cc2nnon2)c1F 103.8, Cl-Cl in chlorine, ClCl 57.8
  formed: C-Cl in Cc1c(S(=O)(=O)CCl)cnc(N(C)Cc2nnon2)c1F 81.4, H-Cl in hydrogen chloride, Cl 103.0